**Effects of one substituent, computed (isolated molecules, 298.15 K, ±0.6 kcal/mol)**

Bond dissociation enthalpy

substituent: molecule; product; bond dissociation enthalpy (kcal/mol)
- dimethylamino: CC(=O)OC(C)N(C)C; [CH2]C(=O)OC(C)N(C)C + [H]; 98.5
- methylthio: CSC(C)OC(C)=O; [CH2]C(=O)OC(C)SC + [H]; 98.5
- mercapto: CC(=O)OC(C)S; [CH2]C(=O)OC(C)S + [H]; 98.5
- propargyl: C#CCC(C)OC(C)=O; C#CCC(C)OC([CH2])=O + [H]; 98.5
- methyl: CC(=O)OC(C)C; [CH2]C(=O)OC(C)C + [H]; 98.5
- ethyl: CCC(C)OC(C)=O; [CH2]C(=O)OC(C)CC + [H]; 98.5
- trimethylsilyl: CC(=O)OC(C)[Si](C)(C)C; [CH2]C(=O)OC(C)[Si](C)(C)C + [H]; 98.5
- cyclopropyl: CC(=O)OC(C)C1CC1; [CH2]C(=O)OC(C)C1CC1 + [H]; 98.5
- 2-furyl: CC(=O)OC(C)c1ccco1; [CH2]C(=O)OC(C)c1ccco1 + [H]; 98.5
- 4-(trifluoromethyl)phenyl: CC(=O)OC(C)c1ccc(C(F)(F)F)cc1; [CH2]C(=O)OC(C)c1ccc(C(F)(F)F)cc1 + [H]; 98.5
- 4-fluorophenyl: CC(=O)OC(C)c1ccc(F)cc1; [CH2]C(=O)OC(C)c1ccc(F)cc1 + [H]; 98.6
- methylsulfonyl: CC(=O)OC(C)S(C)(=O)=O; [CH2]C(=O)OC(C)S(C)(=O)=O + [H]; 98.6
- chloromethyl: CC(=O)OC(C)CCl; [CH2]C(=O)OC(C)CCl + [H]; 98.6
- methoxy: COC(C)OC(C)=O; [CH2]C(=O)OC(C)OC + [H]; 98.6
- methoxymethyl: COCC(C)OC(C)=O; [CH2]C(=O)OC(C)COC + [H]; 98.7
- phenoxy: CC(=O)OC(C)Oc1ccccc1; [CH2]C(=O)OC(C)Oc1ccccc1 + [H]; 98.7
- methoxycarbonyl: COC(=O)C(C)OC(C)=O; [CH2]C(=O)OC(C)C(=O)OC + [H]; 98.7
- carboxy: CC(=O)OC(C)C(=O)O; [CH2]C(=O)OC(C)C(=O)O + [H]; 98.8
- fluoromethyl: CC(=O)OC(C)CF; [CH2]C(=O)OC(C)CF + [H]; 99.0
- dihydroxyboryl: CC(=O)OC(C)B(O)O; [CH2]C(=O)OC(C)B(O)O + [H]; 99.2

- acetoxy: CC(=O)Oc1cccc2cc([N+](=O)[O-])[nH]c12; CC(=O)Oc1cccc2[c]c([N+](=O)[O-])[nH]c12 + [H]; 121.1
- aminomethyl: NCc1cccc2cc([N+](=O)[O-])[nH]c12; NCc1cccc2[c]c([N+](=O)[O-])[nH]c12 + [H]; 121.7
- methylthio: CSc1cccc2cc([N+](=O)[O-])[nH]c12; CSc1cccc2[c]c([N+](=O)[O-])[nH]c12 + [H]; 121.8
- dimethylamino: CN(C)c1cccc2cc([N+](=O)[O-])[nH]c12; CN(C)c1cccc2[c]c([N+](=O)[O-])[nH]c12 + [H]; 121.8
- ethyl: CCc1cccc2cc([N+](=O)[O-])[nH]c12; CCc1cccc2[c]c([N+](=O)[O-])[nH]c12 + [H]; 121.8
- amino: Nc1cccc2cc([N+](=O)[O-])[nH]c12; Nc1cccc2[c]c([N+](=O)[O-])[nH]c12 + [H]; 121.9
- phenyl: O=[N+]([O-])c1cc2cccc(-c3ccccc3)c2[nH]1; O=[N+]([O-])c1[c]c2cccc(-c3ccccc3)c2[nH]1 + [H]; 121.9
- isopropyl: CC(C)c1cccc2cc([N+](=O)[O-])[nH]c12; CC(C)c1cccc2[c]c([N+](=O)[O-])[nH]c12 + [H]; 121.9
- H: O=[N+]([O-])c1cc2ccccc2[nH]1; O=[N+]([O-])c1[c]c2ccccc2[nH]1 + [H]; 121.9
- tert-butyl: CC(C)(C)c1cccc2cc([N+](=O)[O-])[nH]c12; CC(C)(C)c1cccc2[c]c([N+](=O)[O-])[nH]c12 + [H]; 121.9
- acetamido: CC(=O)Nc1cccc2cc([N+](=O)[O-])[nH]c12; CC(=O)Nc1cccc2[c]c([N+](=O)[O-])[nH]c12 + [H]; 122.0
- ethynyl: C#Cc1cccc2cc([N+](=O)[O-])[nH]c12; C#Cc1cccc2[c]c([N+](=O)[O-])[nH]c12 + [H]; 122.0
- hydroxy: O=[N+]([O-])c1cc2cccc(O)c2[nH]1; O=[N+]([O-])c1[c]c2cccc(O)c2[nH]1 + [H]; 122.1
- acetyl: CC(=O)c1cccc2cc([N+](=O)[O-])[nH]c12; CC(=O)c1cccc2[c]c([N+](=O)[O-])[nH]c12 + [H]; 122.1
- carbamoyl: NC(=O)c1cccc2cc([N+](=O)[O-])[nH]c12; NC(=O)c1cccc2[c]c([N+](=O)[O-])[nH]c12 + [H]; 122.1
- formyl: O=Cc1cccc2cc([N+](=O)[O-])[nH]c12; O=Cc1cccc2[c]c([N+](=O)[O-])[nH]c12 + [H]; 122.2
- methylsulfonyl: CS(=O)(=O)c1cccc2cc([N+](=O)[O-])[nH]c12; CS(=O)(=O)c1cccc2[c]c([N+](=O)[O-])[nH]c12 + [H]; 122.2
- carboxy: O=C(O)c1cccc2cc([N+](=O)[O-])[nH]c12; O=C(O)c1cccc2[c]c([N+](=O)[O-])[nH]c12 + [H]; 122.2
- trifluoromethyl: O=[N+]([O-])c1cc2cccc(C(F)(F)F)c2[nH]1; O=[N+]([O-])c1[c]c2cccc(C(F)(F)F)c2[nH]1 + [H]; 122.4
- nitro: O=[N+]([O-])c1cc2cccc([N+](=O)[O-])c2[nH]1; O=[N+]([O-])c1[c]c2cccc([N+](=O)[O-])c2[nH]1 + [H]; 122.6

Deprotonation enthalpy

substituent: molecule; product; deprotonation enthalpy (kcal/mol)
- carboxy: CC(C)(C)c1cccc(NCC(=O)O)c1; CC(C)(C)c1cccc([N-]CC(=O)O)c1; 343.9
- methylsulfonyl: CC(C)(C)c1cccc(NCS(C)(=O)=O)c1; CC(C)(C)c1cccc([N-]CS(C)(=O)=O)c1; 347.7
- nitro: CC(C)(C)c1cccc(NC[N+](=O)[O-])c1; CC(C)(C)c1cccc([N-]C[N+](=O)[O-])c1; 349.4
- cyano: CC(C)(C)c1cccc(NCC#N)c1; CC(C)(C)c1cccc([N-]CC#N)c1; 350.6
- trifluoromethyl: CC(C)(C)c1cccc(NCC(F)(F)F)c1; CC(C)(C)c1cccc([N-]CC(F)(F)F)c1; 352.5
- hydroxymethyl: CC(C)(C)c1cccc(NCCO)c1; CC(C)(C)c1cccc([N-]CCO)c1; 354.8
- carbamoyl: CC(C)(C)c1cccc(NCC(N)=O)c1; CC(C)(C)c1cccc([N-]CC(N)=O)c1; 355.0
- formyl: CC(C)(C)c1cccc(NCC=O)c1; CC(C)(C)c1cccc([N-]CC=O)c1; 355.8
- methylthio: CSCNc1cccc(C(C)(C)C)c1; CSC[N-]c1cccc(C(C)(C)C)c1; 356.3
- acetyl: CC(=O)CNc1cccc(C(C)(C)C)c1; CC(=O)C[N-]c1cccc(C(C)(C)C)c1; 357.1
- fluoro: CC(C)(C)c1cccc(NCF)c1; CC(C)(C)c1cccc([N-]CF)c1; 357.2
- hydroxy: CC(C)(C)c1cccc(NCO)c1; CC(C)(C)c1cccc([N-]CO)c1; 359.2
- methoxy: COCNc1cccc(C(C)(C)C)c1; COC[N-]c1cccc(C(C)(C)C)c1; 360.4
- aminomethyl: CC(C)(C)c1cccc(NCCN)c1; CC(C)(C)c1cccc([N-]CCN)c1; 360.4
- phenyl: CC(C)(C)c1cccc(NCc2ccccc2)c1; CC(C)(C)c1cccc([N-]Cc2ccccc2)c1; 360.5
- dimethylamino: CN(C)CNc1cccc(C(C)(C)C)c1; CN(C)C[N-]c1cccc(C(C)(C)C)c1; 361.3
- methoxycarbonyl: COC(=O)CNc1cccc(C(C)(C)C)c1; COC(=O)C[N-]c1cccc(C(C)(C)C)c1; 361.4
- vinyl: C=CCNc1cccc(C(C)(C)C)c1; C=CC[N-]c1cccc(C(C)(C)C)c1; 362.1
- ethyl: CCCNc1cccc(C(C)(C)C)c1; CCC[N-]c1cccc(C(C)(C)C)c1; 362.6
- methyl: CCNc1cccc(C(C)(C)C)c1; CC[N-]c1cccc(C(C)(C)C)c1; 363.4